Distorted molecules: calculated positions (Å) and forces (kcal/mol/Å, ±0.2); atoms in the order of the SMILES, hydrogens last

N#CC[C@H](O)[C@H](O)Cc1ccc(F)cc1:

Energy above the relaxed shape: 88.3 kcal/mol

27
positions, forces
N 2.535 -2.201 -4.568 66.4 -7.6 -73.9
C 1.832 -2.160 -3.693 -28.9 10.7 15.6
C 0.916 -1.959 -2.654 49.9 -14.2 18.1
C 1.121 -0.654 -2.026 20.7 -29.8 75.7
O 2.426 -0.553 -1.482 66.5 -6.2 -73.9
C 0.363 -0.558 -0.749 -93.6 57.9 1.9
O -1.056 -0.689 -1.057 285.6 -22.2 -354.5
C 0.568 0.781 -0.106 -73.4 65.8 -8.8
C -0.324 1.055 1.109 -23.6 -5.4 -15.9
C -1.590 1.703 1.098 51.0 -13.1 -20.9
C -2.438 1.917 2.134 -21.6 -28.7 33.3
C -2.115 1.266 3.291 118.5 -45.9 35.7
F -2.813 1.319 4.393 -36.7 8.8 20.5
C -0.805 0.561 3.481 -46.9 51.3 -53.5
C 0.032 0.523 2.294 -3.5 -46.6 126.2
H 1.178 -2.745 -2.007 -1.7 -20.5 37.5
H 0.002 -2.154 -3.007 -86.3 -7.3 -25.4
H 0.896 0.128 -2.653 -13.7 43.5 -33.5
H 3.093 -0.657 -2.276 -41.2 8.1 55.2
H 0.547 -1.198 0.046 25.8 -50.6 16.7
H -1.555 -0.662 -0.461 -258.6 17.2 337.4
H 0.303 1.658 -0.761 12.3 -24.5 -3.3
H 1.538 0.903 0.201 55.9 4.8 14.1
H -1.895 2.025 0.181 -17.4 24.3 -56.4
H -3.445 2.294 2.088 0.9 12.2 -11.3
H -0.484 0.227 4.495 -10.1 3.2 -27.3
H 0.897 -0.099 2.587 3.7 14.6 -29.3

Bond to hydrogen, length, relaxed length, force on H away from its neighbour:
C3–H16 1.051 1.090 38.0
C3–H17 0.999 1.088 89.4
C4–H18 1.027 1.094 56.6
O5–H19 1.042 0.961 -69.2
C6–H20 1.037 1.097 48.6
O7–H21 0.778 0.962 425.0
C8–H22 1.126 1.092 -20.1
C8–H23 1.025 1.089 57.7
C10–H24 1.019 1.082 63.7
C11–H25 1.076 1.080 3.9
C14–H26 1.115 1.080 -28.7
C15–H27 1.105 1.082 -13.1

O=C1OC[C@H](c2ccc([N+](=O)[O-])cc2)[C@@H]1S:

Energy above the relaxed shape: 42.2 kcal/mol

25
positions, forces
O -4.556 0.501 -1.192 -26.8 7.9 -4.6
C -3.400 0.307 -1.255 66.2 -32.1 6.0
O -2.771 -0.407 -2.260 -41.8 -2.8 -17.6
C -1.394 -0.651 -2.098 -37.5 43.6 117.2
C -1.036 0.468 -1.016 44.8 13.1 -49.2
C 0.247 0.225 -0.251 20.0 -4.9 28.6
C 1.174 -0.826 -0.517 -74.9 -19.1 -80.5
C 2.302 -1.044 0.132 26.3 100.8 110.8
C 2.581 -0.047 1.234 -4.5 -107.4 -86.4
N 3.737 -0.269 1.996 95.1 23.8 46.3
O 4.562 -1.171 1.731 -42.9 7.2 -9.7
O 4.041 0.568 2.886 -28.9 -16.4 -19.9
C 1.726 0.955 1.459 94.2 46.8 120.6
C 0.601 1.076 0.827 -110.5 12.0 -97.3
C -2.296 0.627 -0.240 1.5 -36.0 17.2
S -2.282 -0.682 1.181 -47.7 31.1 -29.2
H -0.925 -0.520 -2.973 39.1 7.8 -72.2
H -1.216 -1.596 -1.623 -2.3 -17.0 -2.7
H -0.858 1.457 -1.580 -8.5 -30.6 13.0
H 0.985 -1.545 -1.371 -2.1 23.3 23.2
H 2.991 -1.773 -0.046 34.8 -42.7 -12.2
H 2.046 1.648 2.311 -16.2 -20.0 -31.4
H -0.034 1.939 0.959 -2.4 0.4 10.0
H -2.404 1.589 0.181 -7.0 21.0 13.5
H -3.681 -0.544 1.219 32.1 -10.1 6.8

Bond to hydrogen, length, relaxed length, force on H away from its neighbour:
C4–H17 1.001 1.087 82.4
C4–H18 1.073 1.089 13.4
C5–H19 1.152 1.093 -33.9
C7–H20 1.132 1.081 -31.9
C8–H21 1.019 1.079 56.2
C13–H22 1.144 1.078 -40.0
C14–H23 1.080 1.083 3.0
C15–H24 1.056 1.086 25.2
S16–H25 1.406 1.339 -32.7